Proton affinities of CCN1CC(N)CC1=O (calculated, isolated molecules, 298.15 K, ±0.5 kcal/mol)

| ion formed | atom | proton affinity (kcal/mol) |
| --- | --- | --- |
| CCN1CC(N)CC1=[OH+] | O | 221.3 |
| CCN1CC([NH3+])CC1=O | N | 215.0 |